Geometry, computed (gas phase, Å, at the energy minimum)

18
C6H9NO2
C 1.4749 -0.5027 1.3473
H -1.2073 2.7143 -3.0865
H 2.1839 -1.7726 3.5773
H 0.5168 -2.4569 3.9876
C 0.6305 -1.2873 2.2300
H 2.5166 -0.4312 1.6421
C -0.2464 0.1601 -0.3466
O -1.2297 -0.3833 0.1026
C 1.1360 -1.8714 3.3248
H -0.8509 1.3789 -3.9674
C 1.1163 0.1378 0.2202
H -1.8874 -0.0341 -2.3635
O -0.2671 0.8909 -1.4757
H -2.2674 1.4087 -1.4114
N -1.4933 1.7690 -3.2939
H -0.4138 -1.3847 1.9764
C -1.5699 0.9765 -2.1232
H 1.8581 0.6880 -0.3400
SMILES: C=C/C=C\C(=O)OCN

22
C7H10O4S
H -0.1981 2.5171 0.5688
O -0.4583 0.2740 0.9323
C -1.5661 -2.0822 -0.5218
C -1.9085 -3.7353 1.2212
O -0.4154 1.2777 -1.0872
H -1.1664 -1.7980 1.6019
H -1.9385 -2.8233 -1.2209
H -2.2637 -4.4438 0.4841
C 2.4822 1.2620 0.4352
H -1.2951 -0.7138 -2.0982
S 1.8763 2.5664 -0.5851
H 2.0886 1.3790 1.4398
C -0.6704 0.2296 -0.2546
H -0.2664 3.3014 -1.0472
H 2.1954 0.3059 0.0083
C -1.5200 -2.5031 0.8657
C -1.2061 -0.8918 -1.0373
C 0.0881 2.4458 -0.4772
O 2.1921 3.8197 0.0341
H 3.5643 1.3733 0.4232
H -1.8797 -4.0595 2.2505
O 2.2656 2.2989 -1.9354
SMILES: C=C/C=C\C(=O)OCS(C)(=O)=O

26
C12H12O2
C 0.1452 2.7226 -1.7446
O 1.1120 -0.6002 -0.8745
H 2.3388 -0.7893 0.7803
H 2.1513 -2.2124 -0.2737
H 0.3827 3.2567 -0.8311
H 0.1854 -3.6504 -0.1034
C -1.5443 -2.8580 2.7003
H -2.3447 -3.2287 3.3247
H 0.1603 0.8078 -2.6614
C 0.1338 -1.1934 2.2265
C -0.6024 4.8007 -2.8002
C -0.1213 -3.0947 0.7734
C -0.8993 -1.6695 3.0260
C 0.3721 1.4018 -1.7834
C 0.5296 -1.9041 1.0938
H -1.0030 5.3447 -3.6422
H 0.6319 -0.2646 2.4668
H -1.6491 -4.4982 1.3180
C -0.3948 3.4793 -2.8562
C -1.1539 -3.5715 1.5719
C 0.9326 0.7076 -0.6097
H -0.6307 2.9315 -3.7609
H -0.3712 5.3615 -1.9047
H -1.1998 -1.1135 3.9028
O 1.2063 1.2266 0.4462
C 1.6327 -1.3924 0.2154
SMILES: C=C/C=C/C(=O)OCc1ccccc1

23
C7H11BO4
H -3.2466 0.2678 -4.3791
H -0.9668 -1.6399 -2.4860
C -0.7836 0.2375 -1.5063
C -3.6555 -0.1639 -3.4749
H 2.4971 1.6997 1.9728
H 0.3387 -1.2321 -0.4767
C 0.5375 0.7341 0.4849
C -2.8621 -0.6457 -2.5204
B 2.7192 -0.0231 3.3734
C 1.8847 0.9131 2.4151
H 3.8174 -0.0995 4.9635
H -3.2991 -1.0663 -1.6217
O 1.3327 0.0896 1.3653
H 1.0742 1.4176 2.9420
C -1.3612 -0.6266 -2.5833
H -4.7309 -0.1912 -3.3784
O 3.3387 0.5451 4.4384
H -1.0537 -0.2414 -3.5579
O 2.8225 -1.3599 3.1548
H 2.3334 -1.6149 2.3688
O 0.2954 1.9118 0.5523
C 0.0272 -0.1984 -0.5408
H -1.0593 1.2865 -1.5058
SMILES: C=CC/C=C/C(=O)OCB(O)O